# Computed reaction enthalpies from bond strengths (isolated molecules, 298.15 K, bond dissociation enthalpies in kJ/mol, from a machine-learned potential, ±3 kJ/mol)

O=C1CCC([N+](=O)[O-])CC1[N+](=O)[O-] + chloromethane, CCl -> nitromethane, C[N+](=O)[O-] + O=C1CCC(Cl)CC1[N+](=O)[O-]; broken N-C in O=C1CCC([N+](=O)[O-])CC1[N+](=O)[O-] 252.0, C-Cl in chloromethane, CCl 349.7; formed N-C in nitromethane, C[N+](=O)[O-] 253.2, C-Cl in O=C1CCC(Cl)CC1[N+](=O)[O-] 355.9; ΔH 601.7 - 609.1 = -7.4 kJ/mol